**Isomers (calculated, isolated molecules, 298.15 K)**

C10H19FN2O (±1 kJ/mol)

isomer: ΔH relative to the lowest isomer listed (kJ/mol)
C[C@@]12CCNC[C@]1([C@H](F)CO)CCN2: 0.0
C[C@@]12CCNC[C@@]1([C@@H](F)CO)CCN2: 34.7
C[C@@]12CCNC[C@]1([C@@H](F)CO)CCN2: 19.0
C[C@@]12CCNC[C@@]1([C@H](F)CO)CCN2: 43.8

C12H21FN4O3 (±1.3 kJ/mol)

C[C@@H](OCc1nn(C)nc1OCF)[C@@H]1CCNC[C@H]1O: 16.3
C[C@@H](OCc1nn(C)nc1OCF)[C@H]1CCNC[C@H]1O: 0.0
C[C@@H](OCc1nn(C)nc1OCF)[C@@H]1CCNC[C@@H]1O: 6.3
C[C@@H](OCc1nn(C)nc1OCF)[C@H]1CCNC[C@@H]1O: 3.8

C5H8O2S (±0.8 kJ/mol)

C=CO[C@@H](O)/C=C\S: 0.0
C=CO[C@@H](O)/C=C/S: 1.9

C10H10N2 (±0.9 kJ/mol)

C=C/C=C/C=N\c1ccncc1: 4.4
C=C/C=C\C=N\c1ccncc1: 8.6
C=C/C=C/C=N/c1ccncc1: 0.0
C=C/C=C\C=N/c1ccncc1: 13.7

C8H11NO2S (±0.9 kJ/mol)

C#C/C=C\N[C@@H](C=C)S(C)(=O)=O: 0.0
C#C/C=C/N[C@@H](C=C)S(C)(=O)=O: 10.7

C4H4FNO2 (±1.5 kJ/mol)

OCc1cc(F)no1: 254.3
O=C1C[C@@H](F)C(=O)N1: 0.0
COc1coc(F)n1: 183.1
OCc1nc(F)co1: 152.3
COc1cc(F)on1: 271.7
O=C[C@@H]1C(=O)N[C@H]1F: 126.3
C#CCN(F)C(=O)O: 391.9
COc1nc(F)co1: 167.2